# Heats of reaction (computed, gas phase, 298.15 K, machine-learned potential, ±0.7 kcal/mol)

reaction: type; heat of reaction (kcal/mol); ΔG (kcal/mol); log10 K
- CC(C)C=C(O)Cc1cccs1 + Cl → CC(C)CC(O)(Cl)Cc1cccs1: addition of hydrogen chloride to the C=C bond; -15.0; -3.4; 2.5
- CC(C)C=C(O)Cc1cccs1 + O[N+](=O)[O-] → CC(C)C=C(O)Cc1cc([N+](=O)[O-])cs1 + O: nitration of the aromatic ring with nitric acid; -29.0; -27.5; 20.1
- Cc1cc(O)on1 + O[N+](=O)[O-] → Cc1noc(O)c1[N+](=O)[O-] + O: nitration of the aromatic ring with nitric acid; -31.4; -29.3; 21.5
- Cc1cc(O)on1 + ClCl → Oc1cc(CCl)no1 + Cl: chlorination of a saturated carbon; -25.0; -24.6; 18.0